# Torsional profiles, computed (isolated molecules, the rest relaxed at each angle, atoms numbered as in the SMILES, hydrogens last, ±0.004 eV)

## N#Cc1ccc([C@@H]2C[C@@H]2c2ccncc2)cc1

{"c8_c9_c10_c11_angle_degrees": -120, "torsional_energy_ev": 0.038}
{"c8_c9_c10_c11_angle_degrees": -60, "torsional_energy_ev": 0.088}
{"c8_c9_c10_c11_angle_degrees": 0, "torsional_energy_ev": 0.013}
{"c8_c9_c10_c11_angle_degrees": 60, "torsional_energy_ev": 0.032}
{"c8_c9_c10_c11_angle_degrees": 120, "torsional_energy_ev": 0.082}
{"c8_c9_c10_c11_angle_degrees": 180, "torsional_energy_ev": 0.011}

## C=C(C)C[N+](=O)[O-]

{"c1_c2_c4_n5_angle_degrees": -120, "torsional_energy_ev": 0.000}
{"c1_c2_c4_n5_angle_degrees": -60, "torsional_energy_ev": 0.083}
{"c1_c2_c4_n5_angle_degrees": 0, "torsional_energy_ev": 0.037}
{"c1_c2_c4_n5_angle_degrees": 60, "torsional_energy_ev": 0.083}
{"c1_c2_c4_n5_angle_degrees": 120, "torsional_energy_ev": 0.000}
{"c1_c2_c4_n5_angle_degrees": 180, "torsional_energy_ev": 0.114}